Conformers of C=CCNC(=O)Nc1ccc(C)cc1 (computed, gas phase, atoms numbered as in the SMILES, hydrogens last, machine-learned potential, ±0.4 kJ/mol)

conformer: shape | energy above the lowest (kJ/mol)
- 1: C1-C2-C3-N4 -121°; C2-C3-N4-C5 -78°; C3-N4-C5-O6 -12°; N4-C5-N7-C8 -6°; C5-N7-C8-C9 -131° | 0.0
- 2: C1-C2-C3-N4 119°; C2-C3-N4-C5 80°; C3-N4-C5-O6 12°; N4-C5-N7-C8 -177°; C5-N7-C8-C9 171° | 1.0
- 3: C1-C2-C3-N4 -4°; C2-C3-N4-C5 -87°; C3-N4-C5-O6 -157°; N4-C5-N7-C8 179°; C5-N7-C8-C9 -172° | 1.5
- 4: C1-C2-C3-N4 -8°; C2-C3-N4-C5 88°; C3-N4-C5-O6 13°; N4-C5-N7-C8 -175°; C5-N7-C8-C9 167° | 2.3
- 5: C1-C2-C3-N4 119°; C2-C3-N4-C5 163°; C3-N4-C5-O6 -11°; N4-C5-N7-C8 179°; C5-N7-C8-C9 6° | 2.5